# Conformers (calculated, isolated molecules, atoms numbered as in the SMILES, hydrogens last, ±0.4 kJ/mol)

## CCO[C@]1([C@H](O)/C=N\c2ncn[nH]2)C[C@H]1[C@H](CO)SC

conformer: shape | ΔE (kJ/mol)
1: C1-C2-O3-C4 -174°; C2-O3-C4-C5 -79°; O3-C4-C5-O6 65°; C4-C5-O6-H27 66°; C4-C5-C7-N8 -103° | 0.0
2: C1-C2-O3-C4 160°; C2-O3-C4-C5 78°; O3-C4-C5-O6 48°; C4-C5-O6-H27 72°; C4-C5-C7-N8 -94° | 12.1
3: C1-C2-O3-C4 -117°; C2-O3-C4-C5 -99°; O3-C4-C5-O6 46°; C4-C5-O6-H27 -45°; C4-C5-C7-N8 -108°; hydrogen bond O6-H···O3 2.25 Å | 18.6
4: C1-C2-O3-C4 55°; C2-O3-C4-C5 67°; O3-C4-C5-O6 -68°; C4-C5-O6-H27 160°; C4-C5-C7-N8 -155°; hydrogen bond O6-H···N10 2.04 Å | 32.4
5: C1-C2-O3-C4 -121°; C2-O3-C4-C5 -88°; O3-C4-C5-O6 177°; C4-C5-O6-H27 -79°; C4-C5-C7-N8 -96° | 35.7

## CCO[C@]1([C@@H](O)/C=N/c2ncn[nH]2)C[C@H]1[C@H](CO)SC

1: C1-C2-O3-C4 166°; C2-O3-C4-C5 72°; O3-C4-C5-O6 -85°; C4-C5-O6-H27 128°; C4-C5-C7-N8 -126°; hydrogen bond O6-H···N8 2.03 Å | 0.0
2: C1-C2-O3-C4 -165°; C2-O3-C4-C5 -86°; O3-C4-C5-O6 -71°; C4-C5-O6-H27 116°; C4-C5-C7-N8 -121°; hydrogen bond O6-H···N8 2.04 Å | 5.7
3: C1-C2-O3-C4 -169°; C2-O3-C4-C5 -76°; O3-C4-C5-O6 -177°; C4-C5-O6-H27 121°; C4-C5-C7-N8 -124°; hydrogen bond O6-H···N8 1.98 Å | 10.1
4: C1-C2-O3-C4 166°; C2-O3-C4-C5 73°; O3-C4-C5-O6 -84°; C4-C5-O6-H27 128°; C4-C5-C7-N8 -125°; hydrogen bond O6-H···N8 2.03 Å | 10.6
5: C1-C2-O3-C4 165°; C2-O3-C4-C5 71°; O3-C4-C5-O6 -84°; C4-C5-O6-H27 132°; C4-C5-C7-N8 -128°; hydrogen bond O6-H···N8 2.04 Å | 12.4

## CCO[C@]1([C@@H](O)/C=N/c2ncn[nH]2)C[C@H]1[C@@H](CO)SC

1: C1-C2-O3-C4 -174°; C2-O3-C4-C5 -80°; O3-C4-C5-O6 180°; C4-C5-O6-H27 126°; C4-C5-C7-N8 -126°; hydrogen bond O6-H···N8 1.99 Å | 0.0
2: C1-C2-O3-C4 180°; C2-O3-C4-C5 -83°; O3-C4-C5-O6 176°; C4-C5-O6-H27 127°; C4-C5-C7-N8 -127°; hydrogen bond O6-H···N8 1.99 Å | 0.1
3: C1-C2-O3-C4 -177°; C2-O3-C4-C5 -82°; O3-C4-C5-O6 174°; C4-C5-O6-H27 124°; C4-C5-C7-N8 -126°; hydrogen bond O6-H···N8 1.97 Å; hydrogen bond O18-H···O6 2.10 Å | 6.5
4: C1-C2-O3-C4 -164°; C2-O3-C4-C5 111°; O3-C4-C5-O6 -61°; C4-C5-O6-H27 55°; C4-C5-C7-N8 96°; hydrogen bond N13-H···O18 2.19 Å; hydrogen bond O18-H···N8 2.07 Å | 8.8
5: C1-C2-O3-C4 78°; C2-O3-C4-C5 -94°; O3-C4-C5-O6 -174°; C4-C5-O6-H27 121°; C4-C5-C7-N8 -123°; hydrogen bond O6-H···N8 1.98 Å | 9.4

## NCC[C@H](Cl)c1ccncc1

1: H12-N1-C2-C3 69°; N1-C2-C3-C4 58°; C2-C3-C4-Cl5 -177°; C3-C4-C6-C7 -106° | 0.0
2: H12-N1-C2-C3 167°; N1-C2-C3-C4 -62°; C2-C3-C4-Cl5 -66°; C3-C4-C6-C7 -106° | 1.2
3: H12-N1-C2-C3 -53°; N1-C2-C3-C4 -56°; C2-C3-C4-Cl5 -58°; C3-C4-C6-C7 71° | 6.2
4: H12-N1-C2-C3 70°; N1-C2-C3-C4 -176°; C2-C3-C4-Cl5 -62°; C3-C4-C6-C7 -110° | 6.9
5: H12-N1-C2-C3 60°; N1-C2-C3-C4 179°; C2-C3-C4-Cl5 -175°; C3-C4-C6-C7 -113° | 7.5

## COCC[C@H](O)[C@H](O)Cc1ccccc1

1: C1-O2-C3-C4 -178°; O2-C3-C4-C5 63°; C3-C4-C5-O6 -68°; C4-C5-O6-H24 38°; C4-C5-C7-O8 -60°; hydrogen bond O6-H···O2 1.92 Å | 0.0
2: C1-O2-C3-C4 177°; O2-C3-C4-C5 -57°; C3-C4-C5-O6 72°; C4-C5-O6-H24 -42°; C4-C5-C7-O8 -50°; hydrogen bond O6-H···O2 1.95 Å | 1.3
3: C1-O2-C3-C4 -179°; O2-C3-C4-C5 59°; C3-C4-C5-O6 -74°; C4-C5-O6-H24 47°; C4-C5-C7-O8 -178°; hydrogen bond O6-H···O2 1.97 Å; hydrogen bond O8-H···O6 2.18 Å | 7.1
4: C1-O2-C3-C4 179°; O2-C3-C4-C5 60°; C3-C4-C5-O6 -72°; C4-C5-O6-H24 45°; C4-C5-C7-O8 176°; hydrogen bond O6-H···O2 1.96 Å; hydrogen bond O8-H···O6 2.11 Å | 13.2
5: C1-O2-C3-C4 177°; O2-C3-C4-C5 -65°; C3-C4-C5-O6 -67°; C4-C5-O6-H24 -172°; C4-C5-C7-O8 178°; hydrogen bond O6-H···O8 2.28 Å | 14.2

## COCC[C@H](O)[C@@H](O)Cc1ccccc1

1: C1-O2-C3-C4 -179°; O2-C3-C4-C5 59°; C3-C4-C5-O6 -73°; C4-C5-O6-H24 48°; C4-C5-C7-O8 174°; hydrogen bond O6-H···O2 1.95 Å; hydrogen bond O8-H···O6 2.09 Å | 0.0
2: C1-O2-C3-C4 176°; O2-C3-C4-C5 -56°; C3-C4-C5-O6 69°; C4-C5-O6-H24 -41°; C4-C5-C7-O8 170°; hydrogen bond O6-H···O2 1.90 Å; hydrogen bond O8-H···O6 2.02 Å | 2.8
3: C1-O2-C3-C4 176°; O2-C3-C4-C5 -65°; C3-C4-C5-O6 -61°; C4-C5-O6-H24 -76°; C4-C5-C7-O8 66°; hydrogen bond O6-H···O8 2.23 Å | 4.9
4: C1-O2-C3-C4 77°; O2-C3-C4-C5 60°; C3-C4-C5-O6 -65°; C4-C5-O6-H24 47°; C4-C5-C7-O8 168°; hydrogen bond O6-H···O2 1.92 Å; hydrogen bond O8-H···O6 2.02 Å | 8.1
5: C1-O2-C3-C4 178°; O2-C3-C4-C5 52°; C3-C4-C5-O6 -179°; C4-C5-O6-H24 164°; C4-C5-C7-O8 73°; hydrogen bond O8-H···O6 2.09 Å | 8.9